# Bond lengths and angles, computed (gas phase, atoms numbered as in the SMILES, hydrogens last)

## CC[C@@]1(CCl)CN(C(=O)[C@H](N)O)CCCN1

bond     length (Å)
C1-C2    1.521
C2-C3    1.534
C3-C4    1.531
C4-Cl5   1.781
C3-C6    1.549
C6-N7    1.455
N7-C8    1.345
C8=O9    1.229
C8-C10   1.537
C10-N11  1.447
C10-O12  1.401
N7-C13   1.458
C13-C14  1.520
C14-C15  1.528
C15-N16  1.460
N16-C3   1.464

angle      value (degrees)
C1-C2-C3   114.7
C2-C3-C4   111.5
C2-C3-C6   107.4
C2-C3-N16  109.6
C4-C3-C6   110.4
C4-C3-N16  103.8
C6-C3-N16  114.2
C3-C4-Cl5  113.1
C3-C6-N7   114.5
C6-N7-C8   119.5
C6-N7-C13  116.7
C8-N7-C13  123.8
N7-C8-O9   123.1
N7-C8-C10  119.2

## CC[C@@]1(CF)OC[C@H](NC(=O)c2cnsn2)C[C@H](Br)S1

bond      length (Å)
C1-C2     1.520
C2-C3     1.524
C3-C4     1.522
C4-F5     1.382
C3-O6     1.410
O6-C7     1.418
C7-C8     1.521
C8-N9     1.450
N9-C10    1.351
C10=O11   1.219
C10-C12   1.491
C12:C13   1.417
C13:N14   1.322
N14:S15   1.626
S15:N16   1.623
C8-C17    1.533
C17-C18   1.519
C18-Br19  1.952
C18-S20   1.809
S20-C3    1.845
N16:C12   1.325

angle      value (degrees)
C1-C2-C3   114.8
C2-C3-C4   112.3
C2-C3-O6   104.6
C2-C3-S20  112.1
C4-C3-O6   112.3
C4-C3-S20  103.9
O6-C3-S20  112.0
C3-C4-F5   110.0
C3-O6-C7   118.6
O6-C7-C8   108.8
C7-C8-N9   109.1
C7-C8-C17  114.8
N9-C8-C17  109.5
C8-N9-C10  121.4

## CC[C@@]1(CN)[C@@H](Br)S[C@@H]2[C@@H](N(C)CCO)OCO[C@@H]21

bond     length (Å)
C1-C2    1.526
C2-C3    1.536
C3-C4    1.553
C4-N5    1.453
C3-C6    1.536
C6-Br7   1.984
C6-S8    1.789
S8-C9    1.813
C9-C10   1.522
C10-N11  1.428
N11-C12  1.459
N11-C13  1.464
C13-C14  1.518
C14-O15  1.412
C10-O16  1.435
O16-C17  1.414
C17-O18  1.398
O18-C19  1.423
C19-C3   1.539
C19-C9   1.548

angle      value (degrees)
C1-C2-C3   115.1
C2-C3-C4   110.1
C2-C3-C6   112.3
C2-C3-C19  111.9
C4-C3-C6   108.3
C4-C3-C19  110.5
C6-C3-C19  103.5
C3-C4-N5   116.6
C3-C6-Br7  113.0
C3-C6-S8   107.6
Br7-C6-S8  110.6
C6-S8-C9   92.2
S8-C9-C10  110.3
S8-C9-C19  108.2

## CC[C@@]1(CN)[C@@H](Br)S[C@H]2[C@@H](N(C)CCO)OCO[C@@H]21

bond     length (Å)
C1-C2    1.522
C2-C3    1.529
C3-C4    1.544
C4-N5    1.458
C3-C6    1.546
C6-Br7   1.981
C6-S8    1.809
S8-C9    1.816
C9-C10   1.535
C10-N11  1.443
N11-C12  1.459
N11-C13  1.469
C13-C14  1.521
C14-O15  1.412
C10-O16  1.448
O16-C17  1.410
C17-O18  1.408
O18-C19  1.419
C19-C3   1.529
C19-C9   1.522

angle      value (degrees)
C1-C2-C3   114.6
C2-C3-C4   110.7
C2-C3-C6   115.0
C2-C3-C19  110.4
C4-C3-C6   106.1
C4-C3-C19  112.6
C6-C3-C19  101.9
C3-C4-N5   111.8
C3-C6-Br7  114.0
C3-C6-S8   108.4
Br7-C6-S8  110.6
C6-S8-C9   93.4
S8-C9-C10  123.8
S8-C9-C19  105.9